## Computed conformers (gas phase, atoms numbered as in the SMILES, hydrogens last, from a machine-learned potential, ±0.1 kcal/mol)

### CC(=O)NC1=C[C@H](c2ccncc2)C1

conformer: shape | relative energy (kcal/mol)
1: C1-C2-N4-C5 177°; C2-N4-C5-C6 2°; C6-C7-C8-C9 -31° | 0.00
2: C1-C2-N4-C5 -178°; C2-N4-C5-C6 178°; C6-C7-C8-C9 -36° | 0.72
3: C1-C2-N4-C5 179°; C2-N4-C5-C6 180°; C6-C7-C8-C9 -38° | 0.74
4: C1-C2-N4-C5 -1°; C2-N4-C5-C6 -1°; C6-C7-C8-C9 -39° | 0.79
5: C1-C2-N4-C5 1°; C2-N4-C5-C6 171°; C6-C7-C8-C9 149° | 1.87

### CC(=O)N[C@H]1C=C(B(O)O)C1

1: C1-C2-N4-C5 177°; C2-N4-C5-C6 161°; C6-C7-B8-O9 -174°; C7-B8-O9-H18 0°; C7-B8-O10-H19 -180° | 0.00
2: C1-C2-N4-C5 -179°; C2-N4-C5-C6 130°; C6-C7-B8-O9 -5°; C7-B8-O9-H18 -2°; C7-B8-O10-H19 180° | 0.01
3: C1-C2-N4-C5 -175°; C2-N4-C5-C6 84°; C6-C7-B8-O9 174°; C7-B8-O9-H18 180°; C7-B8-O10-H19 -2° | 0.19
4: C1-C2-N4-C5 177°; C2-N4-C5-C6 154°; C6-C7-B8-O9 -177°; C7-B8-O9-H18 0°; C7-B8-O10-H19 -1° | 1.85
5: C1-C2-N4-C5 179°; C2-N4-C5-C6 148°; C6-C7-B8-O9 -175°; C7-B8-O9-H18 179°; C7-B8-O10-H19 -180° | 2.71

### CC(=O)N[C@H]1C=C(C#N)C1

1: C1-C2-N4-C5 180°; C2-N4-C5-C6 148° | 0.00
2: C1-C2-N4-C5 174°; C2-N4-C5-C6 155° | 0.05
3: C1-C2-N4-C5 178°; C2-N4-C5-C6 -50° | 1.24
4: C1-C2-N4-C5 -13°; C2-N4-C5-C6 170° | 2.67
5: C1-C2-N4-C5 9°; C2-N4-C5-C6 -46° | 4.37

### CC(=O)N[C@H]1C=C([C@H]2CO2)C1

1: C1-C2-N4-C5 177°; C2-N4-C5-C6 171°; C6-C7-C8-C9 -64° | 0.00
2: C1-C2-N4-C5 178°; C2-N4-C5-C6 -53°; C6-C7-C8-C9 149° | 0.88
3: C1-C2-N4-C5 178°; C2-N4-C5-C6 153°; C6-C7-C8-C9 30° | 1.18
4: C1-C2-N4-C5 -12°; C2-N4-C5-C6 178°; C6-C7-C8-C9 151° | 1.29
5: C1-C2-N4-C5 -11°; C2-N4-C5-C6 177°; C6-C7-C8-C9 -67° | 2.16

### CC(=O)N[C@H]1C=C([C@@H]2CO2)C1

1: C1-C2-N4-C5 -180°; C2-N4-C5-C6 157°; C6-C7-C8-C9 -149° | 0.00
2: C1-C2-N4-C5 173°; C2-N4-C5-C6 172°; C6-C7-C8-C9 -151° | 0.01
3: C1-C2-N4-C5 176°; C2-N4-C5-C6 166°; C6-C7-C8-C9 -150° | 0.20
4: C1-C2-N4-C5 180°; C2-N4-C5-C6 179°; C6-C7-C8-C9 69° | 1.09
5: C1-C2-N4-C5 175°; C2-N4-C5-C6 -51°; C6-C7-C8-C9 68° | 2.37

### CC(=O)N[C@H]1C=C(CC#N)C1

1: C1-C2-N4-C5 179°; C2-N4-C5-C6 141°; C6-C7-C8-C9 124° | 0.00
2: C1-C2-N4-C5 173°; C2-N4-C5-C6 169°; C6-C7-C8-C9 127° | 0.04
3: C1-C2-N4-C5 174°; C2-N4-C5-C6 173°; C6-C7-C8-C9 -124° | 0.51
4: C1-C2-N4-C5 174°; C2-N4-C5-C6 175°; C6-C7-C8-C9 -124° | 0.70
5: C1-C2-N4-C5 176°; C2-N4-C5-C6 -52°; C6-C7-C8-C9 -125° | 1.16